Bonds broken and formed (computed, gas phase, 298.15 K, bond dissociation enthalpies in kcal/mol, machine-learned potential, ±0.6 kcal/mol)

CCOC1Cc2ocnc2CS1 + ClCl -> Cl + CCOC1(Cl)Cc2ocnc2CS1
Broken: H-C in CCOC1Cc2ocnc2CS1 93.3, Cl-Cl in ClCl 57.8
Formed: H-Cl in Cl 103.0, C-Cl in CCOC1(Cl)Cc2ocnc2CS1 79.4
ΔH = 151.1 - 182.4 = -31.3 kcal/mol

C=CC(=C)C + OO -> C=C(C)O + C=CO
Broken: C-C in C=CC(=C)C 113.1, O-O in OO 50.1
Formed: C-O in C=C(C)O 109.7, C-O in C=CO 109.7
ΔH = 163.2 - 219.4 = -56.2 kcal/mol

Cc1cc(Br)ccc1S(C)(=O)=O + ClCl -> CCl + CS(=O)(=O)c1ccc(Br)cc1Cl
Broken: C-C in Cc1cc(Br)ccc1S(C)(=O)=O 104.3, Cl-Cl in ClCl 57.8
Formed: C-Cl in CCl 83.6, C-Cl in CS(=O)(=O)c1ccc(Br)cc1Cl 94.4
ΔH = 162.1 - 178.0 = -15.9 kcal/mol

CCCNC(=O)c1cccc(C(C)=O)c1 + [H][H] -> CCNC(=O)c1cccc(C(C)=O)c1 + C
Broken: C-C in CCCNC(=O)c1cccc(C(C)=O)c1 90.4, H-H in [H][H] 104.1
Formed: C-H in CCNC(=O)c1cccc(C(C)=O)c1 102.3, C-H in C 104.7
ΔH = 194.5 - 207.0 = -12.5 kcal/mol